**Computed bonds broken and formed (gas phase, 298.15 K, bond dissociation enthalpies in kJ/mol, from a machine-learned potential, ±1.8 kJ/mol)**

CS(=O)CC(=O)OO + ClCl (chlorine) -> O=C(CS(=O)CCl)OO + Cl (hydrogen chloride): ΔH -96.5 kJ/mol
  broken: C-H in CS(=O)CC(=O)OO 430.1, Cl-Cl in ClCl (chlorine) 242.0
  formed: C-Cl in O=C(CS(=O)CCl)OO 337.5, H-Cl in Cl (hydrogen chloride) 431.1

CSCC(=O)OO + [H][H] (hydrogen) -> CSCC=O + OO (hydrogen peroxide): ΔH 35.8 kJ/mol
  broken: C-O in CSCC(=O)OO 340.9, H-H in [H][H] (hydrogen) 435.4
  formed: C-H in CSCC=O 376.7, O-H in OO (hydrogen peroxide) 363.8

N#CCC(=O)OO + [H][H] (hydrogen) -> N#CCC(=O)O + O (water): ΔH -335.3 kJ/mol
  broken: O-O in N#CCC(=O)OO 191.6, H-H in [H][H] (hydrogen) 435.4
  formed: O-H in N#CCC(=O)O 465.9, O-H in O (water) 496.4